## Vibrations (calculated, gas phase, harmonic)

### CC(=O)[C@@H](C=O)Cc1ccc(N)cc1, C11H13NO2

Harmonic vibrations (cm^-1): 34, 46, 52, 63, 83, 142, 166, 206, 233, 250, 280, 315, 353, 402, 411, 418, 476, 498, 542, 591, 622, 635, 652, 733, 784, 808, 833, 839, 858, 933, 958, 963, 975, 977, 1034, 1035, 1080, 1099, 1111, 1145, 1180, 1200, 1202, 1237, 1273, 1307, 1334, 1351, 1360, 1365, 1397, 1406, 1470, 1473, 1480, 1491, 1560, 1633, 1658, 1676, 1757, 1780, 2963, 3035, 3047, 3085, 3104, 3106, 3163, 3164, 3170, 3181, 3187, 3567, 3670
Zero-point energy: 578.2 kJ/mol
Entropy at 298.15 K (vibrations below 60 cm^-1 counted as 60): 497.8 J/(mol K)
Rotational constants (GHz): 1.418, 0.378, 0.343

### CN(C)CNC(=O)COO, C5H12N2O3

Harmonic vibrations (cm^-1): 60, 75, 94, 126, 203, 238, 248, 272, 292, 342, 385, 417, 436, 470, 508, 559, 626, 704, 802, 836, 864, 870, 1011, 1031, 1051, 1068, 1110, 1124, 1159, 1207, 1254, 1281, 1300, 1339, 1370, 1398, 1436, 1443, 1458, 1476, 1496, 1498, 1502, 1508, 1514, 1521, 1557, 1753, 2968, 2973, 2978, 3053, 3092, 3096, 3121, 3136, 3140, 3142, 3284, 3615
Zero-point energy: 489.8 kJ/mol
Entropy at 298.15 K (vibrations below 60 cm^-1 counted as 60): 428.9 J/(mol K)
Rotational constants (GHz): 1.915, 1.004, 0.796

### N#Cc1ccc(NC(=O)NC(N)=O)cc1, C9H8N4O2

Harmonic vibrations (cm^-1): 34, 44, 83, 86, 115, 148, 152, 226, 277, 307, 326, 350, 412, 452, 465, 478, 479, 548, 553, 566, 636, 660, 689, 729, 746, 763, 791, 793, 842, 867, 886, 971, 976, 996, 1037, 1084, 1114, 1139, 1198, 1226, 1267, 1290, 1326, 1332, 1347, 1445, 1524, 1552, 1597, 1640, 1649, 1662, 1770, 1793, 2279, 3184, 3207, 3212, 3258, 3437, 3606, 3634, 3732
Zero-point energy: 448.5 kJ/mol
Entropy at 298.15 K (vibrations below 60 cm^-1 counted as 60): 483.5 J/(mol K)
Rotational constants (GHz): 2.090, 0.245, 0.220

### FC(F)(F)c1ccc(-c2ccccn2)cc1, C12H8F3N

Harmonic vibrations (cm^-1): 9, 49, 54, 99, 139, 199, 226, 252, 355, 398, 411, 412, 440, 448, 496, 548, 586, 609, 625, 646, 666, 748, 749, 756, 799, 804, 855, 872, 907, 980, 986, 999, 1007, 1014, 1034, 1051, 1080, 1094, 1120, 1129, 1170, 1177, 1204, 1208, 1270, 1298, 1326, 1340, 1343, 1359, 1435, 1471, 1505, 1561, 1612, 1630, 1638, 1668, 3174, 3190, 3194, 3204, 3209, 3213, 3217, 3220
Zero-point energy: 457.5 kJ/mol
Entropy at 298.15 K (vibrations below 60 cm^-1 counted as 60): 468.2 J/(mol K)
Rotational constants (GHz): 1.936, 0.217, 0.203

### CC(=O)N[C@@H]1CO[C@H](N(C)C)C1, C8H16N2O2

Harmonic vibrations (cm^-1): 12, 43, 61, 78, 85, 111, 203, 225, 241, 278, 321, 361, 397, 436, 455, 459, 507, 576, 606, 688, 752, 765, 861, 904, 930, 935, 949, 990, 1012, 1023, 1043, 1059, 1065, 1086, 1122, 1137, 1149, 1198, 1206, 1229, 1250, 1270, 1286, 1301, 1331, 1348, 1366, 1382, 1398, 1409, 1439, 1469, 1480, 1485, 1495, 1498, 1504, 1514, 1523, 1526, 1551, 1739, 2955, 2959, 2978, 3054, 3055, 3080, 3092, 3096, 3104, 3133, 3135, 3139, 3154, 3155, 3161, 3579
Zero-point energy: 645.7 kJ/mol
Entropy at 298.15 K (vibrations below 60 cm^-1 counted as 60): 476.8 J/(mol K)
Rotational constants (GHz): 1.452, 0.629, 0.526

### NCOc1ncc(F)cc1C(F)F, C7H7F3N2O

Harmonic vibrations (cm^-1): 40, 63, 91, 136, 146, 167, 220, 306, 314, 380, 419, 427, 460, 490, 504, 561, 578, 644, 670, 746, 786, 811, 841, 928, 940, 944, 955, 1010, 1089, 1101, 1174, 1185, 1224, 1268, 1274, 1310, 1336, 1382, 1402, 1406, 1434, 1466, 1499, 1514, 1641, 1668, 1669, 3106, 3127, 3170, 3199, 3225, 3540, 3634
Zero-point energy: 380.5 kJ/mol
Entropy at 298.15 K (vibrations below 60 cm^-1 counted as 60): 447.5 J/(mol K)
Rotational constants (GHz): 0.857, 0.701, 0.414